## Electron affinities of radicals, calculated (isolated molecules, 298.15 K, ±0.02 eV)

radical: anion, electron affinity (eV)
- [CH2]C(=O)CSSCCF: [CH2-]C(=O)CSSCCF, 2.451
- CC(=O)[CH]SSCCF: CC(=O)[CH-]SSCCF, 2.550
- [CH2]C(=O)CSSCc1ccccc1: [CH2-]C(=O)CSSCc1ccccc1, 2.443
- CC(=O)[CH]SSCc1ccccc1: CC(=O)[CH-]SSCc1ccccc1, 2.318